**Reaction energies, calculated (isolated molecules, 298.15 K, machine-learned potential, ±0.03 eV)**

| reaction | type | ΔH (eV) | ΔG (eV) |
| --- | --- | --- | --- |
| COC(=O)c1nc(C=O)c[nH]1 + hydrogen cyanide, C#N = COC(=O)c1nc(C(O)C#N)c[nH]1 | addition of hydrogen cyanide to the carbonyl group | -0.425 | 0.052 |
| COC(=O)c1nc(C=O)c[nH]1 + hydrogen, [H][H] = COC(=O)c1nc(CO)c[nH]1 | hydrogenation of the C=O bond | -0.658 | -0.293 |
| COC(=O)c1nc(C=O)c[nH]1 + water, O = methanol, CO + O=Cc1c[nH]c(C(=O)O)n1 | hydrolysis of the C(=O)-O bond | 0.174 | 0.132 |
| COC(=O)c1nc(C=O)c[nH]1 + methane, C = methyl formate, COC=O + Cc1nc(C=O)c[nH]1 | exchange of groups with methane | 0.283 | 0.166 |
| COC(=O)c1nc(C=O)c[nH]1 + methanol, CO = COC(=O)c1nc(C(O)OC)c[nH]1 | addition of methanol to the carbonyl group | -0.386 | 0.168 |
| COC(=O)c1nc(C=O)c[nH]1 + hydrogen peroxide, OO = COC(=O)c1nc(C(=O)O)c[nH]1 + water, O | oxidation of the C(=O)-H group with hydrogen peroxide | -3.778 | -3.710 |
| COC(=O)c1nc(C=O)c[nH]1 + chlorine, ClCl = COC(=O)c1nc(C=O)c(Cl)[nH]1 + hydrogen chloride, Cl | chlorination of the aromatic ring | -1.051 | -1.033 |
| COC(=O)c1nc(C=O)c[nH]1 + chlorine, ClCl = O=Cc1c[nH]c(C(=O)OCCl)n1 + hydrogen chloride, Cl | chlorination of a saturated carbon | -1.184 | -1.149 |
| C=CCC1=CCCC1CCl + 1,3-butadiene, C=CC=C = ClCC1CCC=C1CC1CC=CCC1 | Diels-Alder reaction with 1,3-butadiene | -1.736 | -1.082 |
| C=CCC1=CCCC1CCl + hydrogen, [H][H] = C=CCC1CCCC1CCl | hydrogenation of the C=C bond | -1.099 | -0.705 |
| C=CCC1=CCCC1CCl + water, O = C=CCC1C(O)CCC1CCl | addition of water to the C=C bond | -0.332 | 0.176 |
| C=CCC1=CCCC1CCl + methane, C = ethylene, C=C + CCC1=CCCC1CCl | exchange of groups with methane | 0.227 | 0.191 |
| C=CCC1=CCCC1CCl + bromine, BrBr = ClCC1CCC=C1CC(Br)CBr | addition of bromine to the C=C bond | -1.318 | -0.781 |
| C=CCC1=CCCC1CCl + methane, C = C=CCC1=CCCC1C + chloromethane, CCl | exchange of groups with methane | 0.209 | 0.151 |
| C=CCC1=CCCC1CCl + hydrogen chloride, Cl = ClCCCC1=CCCC1CCl | addition of hydrogen chloride to the C=C bond | -0.666 | -0.181 |
| C=CCC1=CCCC1CCl + chlorine, ClCl = C=CCC1=CCC(Cl)C1CCl + hydrogen chloride, Cl | chlorination of a saturated carbon | -1.377 | -1.338 |
| SN1CCC(c2ccccc2)CC1 + nitric acid, O[N+](=O)[O-] = O=[N+]([O-])c1ccccc1C1CCN(S)CC1 + water, O | nitration of the aromatic ring with nitric acid | -1.081 | -1.007 |
| SN1CCC(c2ccccc2)CC1 + chlorine, ClCl = SN1CCC(Cl)(c2ccccc2)CC1 + hydrogen chloride, Cl | chlorination of a saturated carbon | -1.320 | -1.270 |
| SN1CCC(c2ccccc2)CC1 + chlorine, ClCl = SN1CCC(c2ccc(Cl)cc2)CC1 + hydrogen chloride, Cl | chlorination of the aromatic ring | -1.196 | -1.162 |
| SN1CCC(c2ccccc2)CC1 + chlorine, ClCl = SN1CCC(c2ccccc2)CC1Cl + hydrogen chloride, Cl | chlorination of a saturated carbon | -1.283 | -1.264 |
| SN1CCC(c2ccccc2)CC1 + chlorine, ClCl = SN1CCC(c2ccccc2Cl)CC1 + hydrogen chloride, Cl | chlorination of the aromatic ring | -1.259 | -1.228 |
| SN1CCC(c2ccccc2)CC1 + nitric acid, O[N+](=O)[O-] = O=[N+]([O-])c1cccc(C2CCN(S)CC2)c1 + water, O | nitration of the aromatic ring with nitric acid | -1.335 | -1.261 |
| CSCc1ccc([N+](=O)[O-])cc1 + chlorine, ClCl = CSCc1ccc([N+](=O)[O-])c(Cl)c1 + hydrogen chloride, Cl | chlorination of the aromatic ring | -0.964 | -0.937 |
| CSCc1ccc([N+](=O)[O-])cc1 + chlorine, ClCl = O=[N+]([O-])c1ccc(CSCCl)cc1 + hydrogen chloride, Cl | chlorination of a saturated carbon | -1.218 | -1.169 |
| CSCc1ccc([N+](=O)[O-])cc1 + chlorine, ClCl = CSC(Cl)c1ccc([N+](=O)[O-])cc1 + hydrogen chloride, Cl | chlorination of a saturated carbon | -1.190 | -1.163 |
| CSCc1ccc([N+](=O)[O-])cc1 + nitric acid, O[N+](=O)[O-] = CSCc1ccc([N+](=O)[O-])cc1[N+](=O)[O-] + water, O | nitration of the aromatic ring with nitric acid | -1.082 | -1.002 |
| CSCc1ccc([N+](=O)[O-])cc1 + hydrogen peroxide, OO = CS(=O)Cc1ccc([N+](=O)[O-])cc1 + water, O | oxidation of the sulfur atom with hydrogen peroxide | -2.274 | -2.194 |
| CSCc1ccc([N+](=O)[O-])cc1 + 3 hydrogen, [H][H] = CSCc1ccc(N)cc1 + 2 water, O | reduction of the nitro group with hydrogen | -4.728 | -4.592 |
| CSCc1ccc([N+](=O)[O-])cc1 + chlorine, ClCl = CSCc1ccc([N+](=O)[O-])cc1Cl + hydrogen chloride, Cl | chlorination of the aromatic ring | -1.212 | -1.176 |
| CSCc1ccc([N+](=O)[O-])cc1 + methane, C = dimethyl sulfide, CSC + Cc1ccc([N+](=O)[O-])cc1 | exchange of groups with methane | 0.146 | 0.037 |
| CC(CCc1ccccc1)N(C)C + chlorine, ClCl = CN(C)C(CCl)CCc1ccccc1 + hydrogen chloride, Cl | chlorination of a saturated carbon | -1.131 | -1.101 |
| CC(CCc1ccccc1)N(C)C + methane, C = CCC(C)N(C)C + toluene, Cc1ccccc1 | exchange of groups with methane | 0.190 | 0.038 |
| CC(CCc1ccccc1)N(C)C + nitric acid, O[N+](=O)[O-] = CC(CCc1cccc([N+](=O)[O-])c1)N(C)C + water, O | nitration of the aromatic ring with nitric acid | -1.380 | -1.301 |
| CC(CCc1ccccc1)N(C)C + chlorine, ClCl = CC(CC(Cl)c1ccccc1)N(C)C + hydrogen chloride, Cl | chlorination of a saturated carbon | -1.337 | -1.309 |
| CC(CCc1ccccc1)N(C)C + chlorine, ClCl = CC(CCc1ccc(Cl)cc1)N(C)C + hydrogen chloride, Cl | chlorination of the aromatic ring | -1.291 | -1.263 |
| CC(CCc1ccccc1)N(C)C + nitric acid, O[N+](=O)[O-] = CC(CCc1ccccc1[N+](=O)[O-])N(C)C + water, O | nitration of the aromatic ring with nitric acid | -1.225 | -1.094 |
| CC(CCc1ccccc1)N(C)C + chlorine, ClCl = CC(CCc1ccccc1Cl)N(C)C + hydrogen chloride, Cl | chlorination of the aromatic ring | -1.317 | -1.280 |
| CC(CCc1ccccc1)N(C)C + methane, C = CC(C)N(C)C + ethylbenzene, CCc1ccccc1 | exchange of groups with methane | 0.190 | 0.060 |
| C=Cc1ccnc(C2CC2)n1 + hydrogen bromide, Br = BrCCc1ccnc(C2CC2)n1 | addition of hydrogen bromide to the C=C bond | -0.701 | -0.220 |
| C=Cc1ccnc(C2CC2)n1 + hydrogen chloride, Cl = ClCCc1ccnc(C2CC2)n1 | addition of hydrogen chloride to the C=C bond | -0.605 | -0.133 |
| C=Cc1ccnc(C2CC2)n1 + chlorine, ClCl = C=Cc1ccnc(C2(Cl)CC2)n1 + hydrogen chloride, Cl | chlorination of a saturated carbon | -1.049 | -1.014 |
| C=Cc1ccnc(C2CC2)n1 + chlorine, ClCl = C=Cc1ccnc(C2CC2Cl)n1 + hydrogen chloride, Cl | chlorination of a saturated carbon | -1.215 | -1.193 |
| C=Cc1ccnc(C2CC2)n1 + bromine, BrBr = BrCC(Br)c1ccnc(C2CC2)n1 | addition of bromine to the C=C bond | -1.115 | -0.608 |
| C=Cc1ccnc(C2CC2)n1 + water, O = CC(O)c1ccnc(C2CC2)n1 | addition of water to the C=C bond | -0.526 | -0.025 |
| C=Cc1ccnc(C2CC2)n1 + hydrogen, [H][H] = C=Cc1ccnc(C(C)C)n1 | opening of the three-membered ring with hydrogen | -1.561 | -1.212 |
| COC(=O)CC#CCC#N + hydrogen, [H][H] = COC(=O)CC=CCC#N | hydrogenation of the C#C bond to C=C | -1.902 | -1.499 |
| COC(=O)CC#CCC#N + water, O = methanol, CO + N#CCC#CCC(=O)O | hydrolysis of the C(=O)-O bond | 0.223 | 0.164 |
| COC(=O)CC#CCC#N + chlorine, ClCl = N#CCC#CCC(=O)OCCl + hydrogen chloride, Cl | chlorination of a saturated carbon | -1.184 | -1.144 |
| COC(=O)CC#CCC#N + chlorine, ClCl = COC(=O)C(Cl)C#CCC#N + hydrogen chloride, Cl | chlorination of a saturated carbon | -0.948 | -0.925 |
| COC(=O)CC#CCC#N + water, O = COC(=O)CC#CCC(N)=O | addition of water to the C≡N bond | -1.078 | -0.561 |
| COC(=O)CC#CCC#N + methane, C = C#CCC(=O)OC + CCC#N | exchange of groups with methane | 0.091 | 0.019 |
| COC(=O)CC#CCC#N + methane, C = CC#CCC(=O)OC + acetonitrile, CC#N | exchange of groups with methane | -0.134 | -0.212 |
| CCOC1c2cnn(C(F)(F)F)c2SCC1NOB(O)O + methane, C = ethane, CC + COC1c2cnn(C(F)(F)F)c2SCC1NOB(O)O | exchange of groups with methane | 0.164 | 0.134 |
| CCOC1c2cnn(C(F)(F)F)c2SCC1NOB(O)O + chlorine, ClCl = CCOC1c2c(Cl)nn(C(F)(F)F)c2SCC1NOB(O)O + hydrogen chloride, Cl | chlorination of the aromatic ring | -1.190 | -1.134 |
| CCOC1c2cnn(C(F)(F)F)c2SCC1NOB(O)O + chlorine, ClCl = CCOC1(Cl)c2cnn(C(F)(F)F)c2SCC1NOB(O)O + hydrogen chloride, Cl | chlorination of a saturated carbon | -1.043 | -0.986 |
| CCOC1c2cnn(C(F)(F)F)c2SCC1NOB(O)O + nitric acid, O[N+](=O)[O-] = CCOC1c2c([N+](=O)[O-])nn(C(F)(F)F)c2SCC1NOB(O)O + water, O | nitration of the aromatic ring with nitric acid | -0.930 | -0.835 |
| CCOC1c2cnn(C(F)(F)F)c2SCC1NOB(O)O + hydrogen peroxide, OO = CCOC1c2cnn(C(F)(F)F)c2S(=O)CC1NOB(O)O + water, O | oxidation of the sulfur atom with hydrogen peroxide | -1.974 | -1.901 |
| CCOC1c2cnn(C(F)(F)F)c2SCC1NOB(O)O + chlorine, ClCl = OB(O)ONC1CSc2c(cnn2C(F)(F)F)C1OCCCl + hydrogen chloride, Cl | chlorination of a saturated carbon | -1.153 | -1.108 |